Conformers, calculated (isolated molecules, atoms numbered as in the SMILES, hydrogens last, from a machine-learned potential, ±0.1 kcal/mol)

**C[S@@](=O)[C@H]1C=C1C(=O)O**

conformer: shape, relative energy (kcal/mol)
1: C1-S2-C4-C5 -160°; C5-C6-C7-O8 -75°; C6-C7-O9-H15 -5°; hydrogen bond O9-H···O3 1.72 Å, 0.00
2: C1-S2-C4-C5 -143°; C5-C6-C7-O8 173°; C6-C7-O9-H15 179°, 3.05
3: C1-S2-C4-C5 -148°; C5-C6-C7-O8 -6°; C6-C7-O9-H15 -179°, 3.79
4: C1-S2-C4-C5 85°; C5-C6-C7-O8 5°; C6-C7-O9-H15 -180°, 6.54

15
C[S@@](=O)[C@H]1C=C1C(=O)O conformer 1, 0.00 kcal/mol
C -0.74 0.61 2.00
S -0.79 1.38 0.38
O 0.62 1.75 0.04
C -1.05 -0.17 -0.53
C -0.74 -0.21 -1.98
C 0.18 -0.70 -1.21
C 1.55 -1.20 -0.95
O 1.93 -2.27 -1.33
O 2.28 -0.36 -0.23
H -1.71 0.19 2.22
H 0.03 -0.15 2.00
H -0.50 1.40 2.72
H -1.79 -0.82 -0.08
H -1.05 0.11 -2.96
H 1.77 0.47 -0.09

15
C[S@@](=O)[C@H]1C=C1C(=O)O conformer 2, 3.05 kcal/mol
C -2.14 -0.82 0.05
S -1.72 0.87 -0.41
O -1.35 1.58 0.83
C -0.14 0.43 -1.18
C 0.99 1.39 -1.00
C 1.04 0.31 -0.29
C 1.67 -0.50 0.75
O 1.21 -1.53 1.17
O 2.82 0.04 1.17
H -3.08 -0.77 0.60
H -2.27 -1.41 -0.85
H -1.34 -1.22 0.67
H -0.25 -0.16 -2.09
H 1.40 2.35 -1.28
H 3.16 -0.55 1.86

15
C[S@@](=O)[C@H]1C=C1C(=O)O conformer 3, 3.79 kcal/mol
C 0.14 2.18 0.31
S -0.75 1.41 -1.04
O 0.27 0.90 -2.00
C -1.25 -0.06 -0.09
C -1.39 -1.34 -0.85
C -0.33 -1.23 -0.11
C 0.93 -1.82 0.34
O 1.30 -2.92 0.04
O 1.62 -0.98 1.13
H 0.91 1.50 0.66
H 0.57 3.10 -0.07
H -0.57 2.42 1.11
H -1.89 0.18 0.75
H -1.98 -1.89 -1.55
H 2.44 -1.44 1.36

15
C[S@@](=O)[C@H]1C=C1C(=O)O conformer 4, 6.54 kcal/mol
C 0.17 -0.07 -2.70
S 1.04 0.22 -1.15
O 1.52 1.62 -1.21
C -0.44 0.21 -0.12
C -0.98 -1.10 0.39
C -0.35 -0.37 1.25
C 0.09 -0.20 2.64
O -0.07 -1.03 3.50
O 0.67 0.99 2.83
H 0.91 -0.02 -3.49
H -0.30 -1.05 -2.68
H -0.58 0.72 -2.83
H -1.09 1.05 -0.35
H -1.54 -1.98 0.15
H 0.94 1.02 3.76

**C[S@@](=O)[C@H]1C=C1C(C)(C)C**

1: C1-S2-C4-C5 100°; C5-C6-C7-C8 0°, 0.00
2: C1-S2-C4-C5 -155°; C5-C6-C7-C8 115°, 0.25
3: C1-S2-C4-C5 -165°; C5-C6-C7-C8 47°, 0.56